# Computed isomers of C12H19BN4O3 (gas phase, 298.15 K, machine-learned potential, ±1.3 kJ/mol)

isomer	relative enthalpy (kJ/mol)
O=C([C@H]1CC[C@@H]2CCCC[C@@H]2C1)n1nnc(B(O)O)n1	12.6
O=C([C@H]1CC[C@H]2CCCC[C@H]2C1)n1nnc(B(O)O)n1	11.3
O=C([C@H]1CC[C@@H]2CCCC[C@H]2C1)n1nnc(B(O)O)n1	0.0
O=C([C@H]1CC[C@H]2CCCC[C@@H]2C1)n1nnc(B(O)O)n1	26.7